Effects of one substituent, computed (isolated molecules, 298.15 K, machine-learned potential, ±0.4 kcal/mol)

Bond dissociation enthalpy

{"substituent": "H", "molecule": "NCCCF", "product": "[NH2] + [CH2]CCF", "bond_dissociation_enthalpy_kcal_per_mol": 86.0}
{"substituent": "amino", "molecule": "NCC(N)CF", "product": "[NH2] + [CH2]C(N)CF", "bond_dissociation_enthalpy_kcal_per_mol": 86.5}
{"substituent": "4-(trifluoromethyl)phenyl", "molecule": "NCC(CF)c1ccc(C(F)(F)F)cc1", "product": "[NH2] + [CH2]C(CF)c1ccc(C(F)(F)F)cc1", "bond_dissociation_enthalpy_kcal_per_mol": 86.2}
{"substituent": "methyl", "molecule": "CC(CN)CF", "product": "[CH2]C(C)CF + [NH2]", "bond_dissociation_enthalpy_kcal_per_mol": 85.8}
{"substituent": "4-aminophenyl", "molecule": "NCC(CF)c1ccc(N)cc1", "product": "[NH2] + [CH2]C(CF)c1ccc(N)cc1", "bond_dissociation_enthalpy_kcal_per_mol": 86.1}
{"substituent": "bromo", "molecule": "NCC(Br)CF", "product": "[NH2] + [CH2]C(Br)CF", "bond_dissociation_enthalpy_kcal_per_mol": 85.0}
{"substituent": "hydroxy", "molecule": "NCC(O)CF", "product": "[NH2] + [CH2]C(O)CF", "bond_dissociation_enthalpy_kcal_per_mol": 87.6}

{"substituent": "H", "molecule": "CCCSSC", "product": "CCCS[S] + [CH3]", "bond_dissociation_enthalpy_kcal_per_mol": 58.3}
{"substituent": "methylsulfonyl", "molecule": "CCCSSCS(C)(=O)=O", "product": "CCCS[S] + [CH2]S(C)(=O)=O", "bond_dissociation_enthalpy_kcal_per_mol": 61.1}
{"substituent": "aminomethyl", "molecule": "CCCSSCCN", "product": "CCCS[S] + [CH2]CN", "bond_dissociation_enthalpy_kcal_per_mol": 60.3}
{"substituent": "ethyl", "molecule": "CCCSSCCC", "product": "[CH2]CC + CCCS[S]", "bond_dissociation_enthalpy_kcal_per_mol": 59.2}
{"substituent": "cyanomethyl", "molecule": "CCCSSCCC#N", "product": "CCCS[S] + [CH2]CC#N", "bond_dissociation_enthalpy_kcal_per_mol": 59.9}
{"substituent": "difluoromethyl", "molecule": "CCCSSCC(F)F", "product": "CCCS[S] + [CH2]C(F)F", "bond_dissociation_enthalpy_kcal_per_mol": 59.5}
{"substituent": "carboxy", "molecule": "CCCSSCC(=O)O", "product": "CCCS[S] + [CH2]C(=O)O", "bond_dissociation_enthalpy_kcal_per_mol": 53.1}

Deprotonation enthalpy

{"substituent": "carboxy", "molecule": "NC(=O)CSCC(=O)O", "product": "NC(=O)CS[CH-]C(=O)O", "deprotonation_enthalpy_kcal_per_mol": 341.6}
{"substituent": "methylsulfonyl", "molecule": "CS(=O)(=O)CSCC(N)=O", "product": "CS(=O)(=O)[CH-]SCC(N)=O", "deprotonation_enthalpy_kcal_per_mol": 343.7}
{"substituent": "formyl", "molecule": "NC(=O)CSCC=O", "product": "NC(=O)CS[CH-]C=O", "deprotonation_enthalpy_kcal_per_mol": 337.1}
{"substituent": "nitro", "molecule": "NC(=O)CSC[N+](=O)[O-]", "product": "NC(=O)CS[CH-][N+](=O)[O-]", "deprotonation_enthalpy_kcal_per_mol": 331.8}
{"substituent": "methoxycarbonyl", "molecule": "COC(=O)CSCC(N)=O", "product": "COC(=O)[CH-]SCC(N)=O", "deprotonation_enthalpy_kcal_per_mol": 344.9}
{"substituent": "cyano", "molecule": "N#CCSCC(N)=O", "product": "N#C[CH-]SCC(N)=O", "deprotonation_enthalpy_kcal_per_mol": 344.9}
{"substituent": "acetyl", "molecule": "CC(=O)CSCC(N)=O", "product": "CC(=O)[CH-]SCC(N)=O", "deprotonation_enthalpy_kcal_per_mol": 338.6}
{"substituent": "carbamoyl", "molecule": "NC(=O)CSCC(N)=O", "product": "NC(=O)[CH-]SCC(N)=O", "deprotonation_enthalpy_kcal_per_mol": 348.5}